# Computed enthalpies of isomers of C10H16O3 (isolated molecules, 298.15 K, ±0.2 kcal/mol)

isomer: ΔH relative to the lowest isomer listed (kcal/mol)
- CC(=O)/C=C/C(=O)OCC(C)(C)C: 0.0
- CC(=O)/C=C\C(=O)OCC(C)(C)C: 3.6